# Electron affinities of radicals (computed, gas phase, 298.15 K, ±0.5 kcal/mol)

radical: anion; electron affinity (kcal/mol)
CC([S])CCC(C)(C)C: CC([S-])CCC(C)(C)C; 49.9